Calculated reaction enthalpies from bond strengths (isolated molecules, 298.15 K, bond dissociation enthalpies in kcal/mol, ±0.5 kcal/mol)

O=CCCCCC=O + Br -> O=CCCBr + CCC=O
Broken: C-C in O=CCCCCC=O 88.8, Br-H in Br 87.2
Formed: C-Br in O=CCCBr 70.1, C-H in CCC=O 101.7
ΔH = 176.0 - 171.8 = 4.2 kcal/mol

O=[N+]([O-])CN=CCF + N -> NCN=CCF + O=[NH+][O-]
Broken: C-N in O=[N+]([O-])CN=CCF 46.4, N-H in N 107.2
Formed: C-N in NCN=CCF 76.6, N-H in O=[NH+][O-] 70.4
ΔH = 153.6 - 147.0 = 6.6 kcal/mol